Conformers, calculated (gas phase, atoms numbered as in the SMILES, hydrogens last, ±0.4 kJ/mol)

C=C(C)c1cc(CC(=O)[C@@H]2CC[C@@H](O)[C@H](S)C2)cc(C(=O)O)c1

{"conformer": "1", "shape": "C1-C2-C4-C5 27°; C5-C6-C7-C8 -60°; C6-C7-C8-O9 106°; C7-C8-C10-C11 98°; C12-C13-O14-H38 173°; C8 on C10 equatorial; O14 on C13 equatorial; S16 on C15 equatorial", "relative_energy_kj_per_mol": 0.00}
{"conformer": "2", "shape": "C1-C2-C4-C5 154°; C5-C6-C7-C8 -68°; C6-C7-C8-O9 38°; C7-C8-C10-C11 -161°; C12-C13-O14-H38 173°; C8 on C10 equatorial; O14 on C13 equatorial; S16 on C15 equatorial", "relative_energy_kj_per_mol": 2.17}
{"conformer": "3", "shape": "C1-C2-C4-C5 28°; C5-C6-C7-C8 109°; C6-C7-C8-O9 132°; C7-C8-C10-C11 -65°; C12-C13-O14-H38 -176°; C8 on C10 equatorial; O14 on C13 equatorial; S16 on C15 equatorial", "relative_energy_kj_per_mol": 3.90}
{"conformer": "4", "shape": "C1-C2-C4-C5 -29°; C5-C6-C7-C8 -68°; C6-C7-C8-O9 -1°; C7-C8-C10-C11 -96°; C12-C13-O14-H38 -174°; C8 on C10 equatorial; O14 on C13 equatorial; S16 on C15 equatorial", "relative_energy_kj_per_mol": 8.18}
{"conformer": "5", "shape": "C1-C2-C4-C5 -28°; C5-C6-C7-C8 -69°; C6-C7-C8-O9 -3°; C7-C8-C10-C11 39°; C12-C13-O14-H38 172°; C8 on C10 equatorial; O14 on C13 equatorial; S16 on C15 equatorial", "relative_energy_kj_per_mol": 8.81}

C=C(C)c1cc(CC(=O)[C@@H]2CC[C@H](O)[C@@H](S)C2)cc(C(=O)O)c1

{"conformer": "1", "shape": "C1-C2-C4-C5 156°; C5-C6-C7-C8 -76°; C6-C7-C8-O9 120°; C7-C8-C10-C11 -137°; C12-C13-O14-H38 54°; C8 on C10 equatorial; O14 on C13 axial; S16 on C15 axial", "relative_energy_kj_per_mol": 0.00}
{"conformer": "2", "shape": "C1-C2-C4-C5 -156°; C5-C6-C7-C8 -55°; C6-C7-C8-O9 79°; C7-C8-C10-C11 -177°; C12-C13-O14-H38 56°; C8 on C10 equatorial; O14 on C13 axial; S16 on C15 axial", "relative_energy_kj_per_mol": 3.05}
{"conformer": "3", "shape": "C1-C2-C4-C5 -158°; C5-C6-C7-C8 75°; C6-C7-C8-O9 -15°; C7-C8-C10-C11 177°; C12-C13-O14-H38 -43°; C8 on C10 axial; O14 on C13 equatorial; S16 on C15 equatorial", "relative_energy_kj_per_mol": 3.78}
{"conformer": "4", "shape": "C1-C2-C4-C5 154°; C5-C6-C7-C8 122°; C6-C7-C8-O9 80°; C7-C8-C10-C11 -176°; C12-C13-O14-H38 53°; C8 on C10 equatorial; O14 on C13 axial; S16 on C15 axial", "relative_energy_kj_per_mol": 5.26}
{"conformer": "5", "shape": "C1-C2-C4-C5 31°; C5-C6-C7-C8 -64°; C6-C7-C8-O9 0°; C7-C8-C10-C11 -95°; C12-C13-O14-H38 174°; C8 on C10 equatorial; O14 on C13 axial; S16 on C15 axial", "relative_energy_kj_per_mol": 7.72}

C=C(C)c1cc(CC(=O)[C@@H]2CC[C@H](O)[C@H](S)C2)cc(C(=O)O)c1

{"conformer": "1", "shape": "C1-C2-C4-C5 -26°; C5-C6-C7-C8 114°; C6-C7-C8-O9 133°; C7-C8-C10-C11 -61°; C12-C13-O14-H38 178°; C8 on C10 equatorial; O14 on C13 axial; S16 on C15 equatorial", "relative_energy_kj_per_mol": 0.00}
{"conformer": "2", "shape": "C1-C2-C4-C5 152°; C5-C6-C7-C8 -67°; C6-C7-C8-O9 111°; C7-C8-C10-C11 92°; C12-C13-O14-H38 177°; C8 on C10 equatorial; O14 on C13 axial; S16 on C15 equatorial", "relative_energy_kj_per_mol": 0.79}
{"conformer": "3", "shape": "C1-C2-C4-C5 -153°; C5-C6-C7-C8 -98°; C6-C7-C8-O9 -123°; C7-C8-C10-C11 -103°; C12-C13-O14-H38 176°; C8 on C10 equatorial; O14 on C13 axial; S16 on C15 equatorial", "relative_energy_kj_per_mol": 2.27}
{"conformer": "4", "shape": "C1-C2-C4-C5 -31°; C5-C6-C7-C8 75°; C6-C7-C8-O9 11°; C7-C8-C10-C11 -54°; C12-C13-O14-H38 -169°; C8 on C10 equatorial; O14 on C13 axial; S16 on C15 equatorial", "relative_energy_kj_per_mol": 5.38}
{"conformer": "5", "shape": "C1-C2-C4-C5 -31°; C5-C6-C7-C8 67°; C6-C7-C8-O9 -23°; C7-C8-C10-C11 -86°; C12-C13-O14-H38 -55°; C8 on C10 equatorial; O14 on C13 axial; S16 on C15 equatorial", "relative_energy_kj_per_mol": 11.06}

C=C(C)c1cc(N(C)C)cc(C(C)(C)C)c1C

{"conformer": "1", "shape": "C1-C2-C4-C5 -71°; C5-C6-N7-C8 161°; C10-C11-C12-C13 -129°", "relative_energy_kj_per_mol": 0.00}
{"conformer": "2", "shape": "C1-C2-C4-C5 89°; C5-C6-N7-C8 20°; C10-C11-C12-C13 -125°", "relative_energy_kj_per_mol": 1.70}
{"conformer": "3", "shape": "C1-C2-C4-C5 91°; C5-C6-N7-C8 134°; C10-C11-C12-C13 112°", "relative_energy_kj_per_mol": 2.72}

C=C(C)c1cccc(/C=N/O[C@@H](C)c2cnns2)c1OC(F)(F)F

{"conformer": "1", "shape": "C1-C2-C4-C5 125°; C7-C8-C9-N10 16°; C9-N10-O11-C12 180°; N10-O11-C12-C13 173°; O11-C12-C14-C15 138°", "relative_energy_kj_per_mol": 0.00}
{"conformer": "2", "shape": "C1-C2-C4-C5 -53°; C7-C8-C9-N10 10°; C9-N10-O11-C12 -180°; N10-O11-C12-C13 -65°; O11-C12-C14-C15 128°", "relative_energy_kj_per_mol": 0.48}
{"conformer": "3", "shape": "C1-C2-C4-C5 53°; C7-C8-C9-N10 -6°; C9-N10-O11-C12 -174°; N10-O11-C12-C13 74°; O11-C12-C14-C15 -149°", "relative_energy_kj_per_mol": 3.06}
{"conformer": "4", "shape": "C1-C2-C4-C5 53°; C7-C8-C9-N10 -16°; C9-N10-O11-C12 178°; N10-O11-C12-C13 74°; O11-C12-C14-C15 -159°", "relative_energy_kj_per_mol": 3.14}
{"conformer": "5", "shape": "C1-C2-C4-C5 125°; C7-C8-C9-N10 8°; C9-N10-O11-C12 -178°; N10-O11-C12-C13 71°; O11-C12-C14-C15 127°", "relative_energy_kj_per_mol": 4.02}

C=C(C)c1cccc(/C=N\O[C@@H](C)c2cnns2)c1OC(F)(F)F

{"conformer": "1", "shape": "C1-C2-C4-C5 126°; C7-C8-C9-N10 31°; C9-N10-O11-C12 174°; N10-O11-C12-C13 69°; O11-C12-C14-C15 143°", "relative_energy_kj_per_mol": 0.00}
{"conformer": "2", "shape": "C1-C2-C4-C5 -53°; C7-C8-C9-N10 -122°; C9-N10-O11-C12 -166°; N10-O11-C12-C13 -61°; O11-C12-C14-C15 113°", "relative_energy_kj_per_mol": 0.81}
{"conformer": "3", "shape": "C1-C2-C4-C5 126°; C7-C8-C9-N10 -120°; C9-N10-O11-C12 177°; N10-O11-C12-C13 168°; O11-C12-C14-C15 122°", "relative_energy_kj_per_mol": 2.17}
{"conformer": "4", "shape": "C1-C2-C4-C5 55°; C7-C8-C9-N10 122°; C9-N10-O11-C12 162°; N10-O11-C12-C13 77°; O11-C12-C14-C15 -53°", "relative_energy_kj_per_mol": 2.78}
{"conformer": "5", "shape": "C1-C2-C4-C5 50°; C7-C8-C9-N10 29°; C9-N10-O11-C12 175°; N10-O11-C12-C13 70°; O11-C12-C14-C15 145°", "relative_energy_kj_per_mol": 2.81}